Computed bond dissociation enthalpy by substituent (gas phase, 298.15 K, machine-learned potential, ±0.6 kcal/mol)

substituent             molecule                          product                                   bond dissociation enthalpy (kcal/mol)
peroxycarboxy           O=C(OO)c1ncccc1[N+](=O)[O-]       O=C(OO)c1n[c]ccc1[N+](=O)[O-] + [H]       109.2
bromo                   O=[N+]([O-])c1cccnc1Br            O=[N+]([O-])c1cc[c]nc1Br + [H]            109.0
methylperoxy            COOc1ncccc1[N+](=O)[O-]           COOc1n[c]ccc1[N+](=O)[O-] + [H]           108.5
H                       O=[N+]([O-])c1cccnc1              O=[N+]([O-])c1cc[c]nc1 + [H]              108.4
dimethylamino           CN(C)c1ncccc1[N+](=O)[O-]         CN(C)c1n[c]ccc1[N+](=O)[O-] + [H]         107.0
phenyl                  O=[N+]([O-])c1cccnc1-c1ccccc1     O=[N+]([O-])c1cc[c]nc1-c1ccccc1 + [H]     107.8
hydroxy                 O=[N+]([O-])c1cccnc1O             O=[N+]([O-])c1cc[c]nc1O + [H]             107.8
dimethoxyphosphoryloxy  COP(=O)(OC)Oc1ncccc1[N+](=O)[O-]  COP(=O)(OC)Oc1n[c]ccc1[N+](=O)[O-] + [H]  108.8
nitro                   O=[N+]([O-])c1cccnc1[N+](=O)[O-]  O=[N+]([O-])c1cc[c]nc1[N+](=O)[O-] + [H]  110.2
methylsulfonyl          CS(=O)(=O)c1ncccc1[N+](=O)[O-]    CS(=O)(=O)c1n[c]ccc1[N+](=O)[O-] + [H]    109.2
acetyl                  CC(=O)c1ncccc1[N+](=O)[O-]        CC(=O)c1n[c]ccc1[N+](=O)[O-] + [H]        108.8
mercapto                O=[N+]([O-])c1cccnc1S             O=[N+]([O-])c1cc[c]nc1S + [H]             108.1